**Calculated conformers (isolated molecules, atoms numbered as in the SMILES, hydrogens last, ±0.4 kJ/mol)**

COC(=O)CCCCCC=O:

conformer: shape, energy above the lowest (kJ/mol)
1: C1-O2-C3-O4 0°; O2-C3-C5-C6 -161°; C3-C5-C6-C7 69°; C5-C6-C7-C8 -154°; C6-C7-C8-C9 72°, 0.0
2: C1-O2-C3-O4 -1°; O2-C3-C5-C6 170°; C3-C5-C6-C7 -70°; C5-C6-C7-C8 -179°; C6-C7-C8-C9 -179°, 0.4
3: C1-O2-C3-O4 1°; O2-C3-C5-C6 -166°; C3-C5-C6-C7 70°; C5-C6-C7-C8 -177°; C6-C7-C8-C9 -179°, 2.7
4: C1-O2-C3-O4 -1°; O2-C3-C5-C6 167°; C3-C5-C6-C7 -71°; C5-C6-C7-C8 179°; C6-C7-C8-C9 -61°, 2.7
5: C1-O2-C3-O4 -1°; O2-C3-C5-C6 164°; C3-C5-C6-C7 -70°; C5-C6-C7-C8 176°; C6-C7-C8-C9 63°, 3.6

COc1cccc2ccc(-c3ccccc3)cc12:

1: C1-O2-C3-C4 -1°; C9-C10-C11-C12 38°, 0.0
2: C1-O2-C3-C4 -73°; C9-C10-C11-C12 -142°, 14.0

COCCCC#N:

1: C1-O2-C3-C4 -177°; O2-C3-C4-C5 60°; C3-C4-C5-C6 61°, 0.0
2: C1-O2-C3-C4 179°; O2-C3-C4-C5 59°; C3-C4-C5-C6 178°, 2.8
3: C1-O2-C3-C4 -179°; O2-C3-C4-C5 -178°; C3-C4-C5-C6 -62°, 6.5
4: C1-O2-C3-C4 76°; O2-C3-C4-C5 57°; C3-C4-C5-C6 -177°, 8.1
5: C1-O2-C3-C4 -80°; O2-C3-C4-C5 -60°; C3-C4-C5-C6 -65°, 8.2

CS/C=C/C=C/C=C/c1ccc(C#N)cc1:

1: C1-S2-C3-C4 -158°; C3-C4-C5-C6 179°; C5-C6-C7-C8 180°; C7-C8-C9-C10 -179°, 0.0
2: C1-S2-C3-C4 -155°; C3-C4-C5-C6 -180°; C5-C6-C7-C8 -179°; C7-C8-C9-C10 5°, 0.0